**Computed enthalpies of isomers (isolated molecules, 298.15 K, ±0.2 kcal/mol)**

**C13H9N7O2**

| isomer | relative enthalpy (kcal/mol) |
| --- | --- |
| O=C(Nc1nnncc1/N=C/c1ncco1)c1ccccn1 | 0.0 |
| O=C(Nc1nnncc1/N=C\c1ncco1)c1ccccn1 | 0.9 |

**C8H12F3NO**

| isomer | relative enthalpy (kcal/mol) |
| --- | --- |
| C=C(C)CN(C)/C=C\OC(F)(F)F | 0.0 |
| C=C(C)CN(C)/C=C/OC(F)(F)F | 0.0 |

**C6H8O4**

| isomer | relative enthalpy (kcal/mol) |
| --- | --- |
| C[C@@H]1C(=O)OC[C@H]1C(=O)O | 0.0 |
| C[C@@H]1C(=O)OC[C@@H]1C(=O)O | 1.2 |